Electron affinities of radicals (calculated, gas phase, 298.15 K, machine-learned potential, ±2 kJ/mol):

| radical | anion | electron affinity (kJ/mol) |
| --- | --- | --- |
| O=C([CH]C1CC1)C=CF | O=C(C=CF)[CH-]C1CC1 | 187.9 |